**Calculated conformers (isolated molecules, atoms numbered as in the SMILES, hydrogens last, from a machine-learned potential, ±0.1 kcal/mol)**

C#C[C@@H]1C[C@@H]1/C=C\C1CC1:

| conformer | shape | ΔE (kcal/mol) |
| --- | --- | --- |
| 1 | C4-C5-C6-C7 148°; C6-C7-C8-C9 144° | 0.00 |
| 2 | C4-C5-C6-C7 55°; C6-C7-C8-C9 -141° | 1.04 |
| 3 | C4-C5-C6-C7 82°; C6-C7-C8-C9 145° | 1.09 |
| 4 | C4-C5-C6-C7 152°; C6-C7-C8-C9 121° | 1.28 |
| 5 | C4-C5-C6-C7 140°; C6-C7-C8-C9 -123° | 1.34 |

C#C[C@@H]1C[C@H]1/C=C/C1CC1:

| conformer | shape | ΔE (kcal/mol) |
| --- | --- | --- |
| 1 | C4-C5-C6-C7 -20°; C6-C7-C8-C9 -21° | 0.00 |
| 2 | C4-C5-C6-C7 -21°; C6-C7-C8-C9 23° | 0.04 |
| 3 | C4-C5-C6-C7 94°; C6-C7-C8-C9 20° | 0.40 |

C#C[C@@H]1C[C@H]1/C=C\C1CC1:

| conformer | shape | ΔE (kcal/mol) |
| --- | --- | --- |
| 1 | C4-C5-C6-C7 -51°; C6-C7-C8-C9 142° | 0.00 |
| 2 | C4-C5-C6-C7 -155°; C6-C7-C8-C9 -51° | 0.09 |
| 3 | C4-C5-C6-C7 116°; C6-C7-C8-C9 112° | 1.57 |

C#C[C@@H]1C[C@@H]1/C=C\[C@@H]1CO1:

| conformer | shape | ΔE (kcal/mol) |
| --- | --- | --- |
| 1 | C4-C5-C6-C7 137°; C6-C7-C8-C9 -152° | 0.00 |
| 2 | C4-C5-C6-C7 57°; C6-C7-C8-C9 -147° | 1.33 |
| 3 | C4-C5-C6-C7 65°; C6-C7-C8-C9 98° | 3.00 |

C#C[C@@H]1C[C@@H]1/C=C\[C@H]1CO1:

| conformer | shape | ΔE (kcal/mol) |
| --- | --- | --- |
| 1 | C4-C5-C6-C7 145°; C6-C7-C8-C9 152° | 0.00 |
| 2 | C4-C5-C6-C7 148°; C6-C7-C8-C9 151° | 0.00 |
| 3 | C4-C5-C6-C7 -140°; C6-C7-C8-C9 -98° | 2.96 |

C#C[C@@H]1C[C@H]1/C=C/[C@@H]1CO1:

| conformer | shape | ΔE (kcal/mol) |
| --- | --- | --- |
| 1 | C4-C5-C6-C7 -147°; C6-C7-C8-C9 69° | 0.00 |
| 2 | C4-C5-C6-C7 94°; C6-C7-C8-C9 -153° | 0.67 |
| 3 | C4-C5-C6-C7 -20°; C6-C7-C8-C9 69° | 1.12 |
| 4 | C4-C5-C6-C7 51°; C6-C7-C8-C9 70° | 2.00 |
| 5 | C4-C5-C6-C7 -19°; C6-C7-C8-C9 -37° | 2.44 |